## Electron affinities of radicals, computed (isolated molecules, 298.15 K, machine-learned potential, ±3 kJ/mol)

| radical | anion | electron affinity (kJ/mol) |
| --- | --- | --- |
| [CH2]S(=O)(=O)CNC(=O)C(C=O)CC(N)=O | [CH2-]S(=O)(=O)CNC(=O)C(C=O)CC(N)=O | 283.1 |
| CS(=O)(=O)[CH]NC(=O)C(C=O)CC(N)=O | CS(=O)(=O)[CH-]NC(=O)C(C=O)CC(N)=O | 246.0 |
| CS(=O)(=O)C[N]C(=O)C(C=O)CC(N)=O | CS(=O)(=O)C[N-]C(=O)C(C=O)CC(N)=O | 405.5 |
| CS(=O)(=O)CNC(=O)[C](C=O)CC(N)=O | CS(=O)(=O)CNC(=O)[C-](C=O)CC(N)=O | 334.3 |
| CS(=O)(=O)CNC(=O)C([CH]C(N)=O)C=O | CS(=O)(=O)CNC(=O)C(C=O)[CH-]C(N)=O | 262.4 |
| CS(=O)(=O)CNC(=O)C(C=O)CC([NH])=O | CS(=O)(=O)CNC(=O)C(C=O)CC([NH-])=O | 383.3 |
| [CH2]S(=O)(=O)CNC(=O)C(CS(C)(=O)=O)C1CC1 | [CH2-]S(=O)(=O)CNC(=O)C(CS(C)(=O)=O)C1CC1 | 265.2 |
| CS(=O)(=O)[CH]NC(=O)C(CS(C)(=O)=O)C1CC1 | CS(=O)(=O)[CH-]NC(=O)C(CS(C)(=O)=O)C1CC1 | 233.7 |
| CS(=O)(=O)C[N]C(=O)C(CS(C)(=O)=O)C1CC1 | CS(=O)(=O)C[N-]C(=O)C(CS(C)(=O)=O)C1CC1 | 375.5 |
| CS(=O)(=O)CNC(=O)[C](CS(C)(=O)=O)C1CC1 | CS(=O)(=O)CNC(=O)[C-](CS(C)(=O)=O)C1CC1 | 230.2 |
| CS(=O)(=O)[CH]C(C(=O)NCS(C)(=O)=O)C1CC1 | CS(=O)(=O)[CH-]C(C(=O)NCS(C)(=O)=O)C1CC1 | 264.1 |
| [CH2]S(=O)(=O)CC(C(=O)NCS(C)(=O)=O)C1CC1 | [CH2-]S(=O)(=O)CC(C(=O)NCS(C)(=O)=O)C1CC1 | 286.0 |
| [CH2]S(=O)(=O)CNC(=O)CCC#N | [CH2-]S(=O)(=O)CNC(=O)CCC#N | 259.8 |
| CS(=O)(=O)[CH]NC(=O)CCC#N | CS(=O)(=O)[CH-]NC(=O)CCC#N | 238.8 |
| CS(=O)(=O)C[N]C(=O)CCC#N | CS(=O)(=O)C[N-]C(=O)CCC#N | 383.2 |
| CS(=O)(=O)CNC(=O)[CH]CC#N | CS(=O)(=O)CNC(=O)[CH-]CC#N | 266.1 |
| CS(=O)(=O)CNC(=O)C[CH]C#N | CS(=O)(=O)CNC(=O)C[CH-]C#N | 232.2 |